# Computed conformers (isolated molecules, atoms numbered as in the SMILES, hydrogens last, ±0.4 kJ/mol)

## CC(=O)N[C@@H]1CN(C)CCO1

conformer  shape                                                                          ΔE (kJ/mol)
1          C1-C2-N4-C5 -176°; C2-N4-C5-C6 -82°; N4 on C5 equatorial; C8 on N7 equatorial  0.00
2          C1-C2-N4-C5 -172°; C2-N4-C5-C6 -99°; N4 on C5 equatorial; C8 on N7 equatorial  0.46
3          C1-C2-N4-C5 17°; C2-N4-C5-C6 -166°; N4 on C5 equatorial; C8 on N7 equatorial   0.93
4          C1-C2-N4-C5 165°; C2-N4-C5-C6 56°; N4 on C5 equatorial; C8 on N7 equatorial    10.88

## CC(=O)N[C@@H]1CN(CO)CCO1

conformer  shape                                                                                                               ΔE (kJ/mol)
1          C1-C2-N4-C5 14°; C2-N4-C5-C6 -169°; C6-N7-C8-O9 -68°; N7-C8-O9-H22 -59°; N4 on C5 axial; C8 on N7 equatorial        0.00
2          C1-C2-N4-C5 178°; C2-N4-C5-C6 -146°; C6-N7-C8-O9 -69°; N7-C8-O9-H22 -59°; N4 on C5 axial; C8 on N7 equatorial       0.33
3          C1-C2-N4-C5 -172°; C2-N4-C5-C6 -82°; C6-N7-C8-O9 -66°; N7-C8-O9-H22 78°; N4 on C5 equatorial; C8 on N7 equatorial   0.73
4          C1-C2-N4-C5 -173°; C2-N4-C5-C6 -86°; C6-N7-C8-O9 167°; N7-C8-O9-H22 -55°; N4 on C5 equatorial; C8 on N7 equatorial  0.81
5          C1-C2-N4-C5 17°; C2-N4-C5-C6 -165°; C6-N7-C8-O9 69°; N7-C8-O9-H22 55°; N4 on C5 equatorial; C8 on N7 equatorial     4.03

## CC(=O)N[C@@H]1CN(Cc2ccccc2)CCO1

conformer  shape                                                                                                                ΔE (kJ/mol)
1          C1-C2-N4-C5 13°; C2-N4-C5-C6 -169°; C6-N7-C8-C9 -67°; N7-C8-C9-C10 128°; N4 on C5 axial; C8 on N7 equatorial         0.00
2          C1-C2-N4-C5 -178°; C2-N4-C5-C6 -148°; C6-N7-C8-C9 -173°; N7-C8-C9-C10 -128°; N4 on C5 axial; C8 on N7 equatorial     0.95
3          C1-C2-N4-C5 -167°; C2-N4-C5-C6 -148°; C6-N7-C8-C9 66°; N7-C8-C9-C10 -131°; N4 on C5 equatorial; C8 on N7 equatorial  2.64
4          C1-C2-N4-C5 14°; C2-N4-C5-C6 -170°; C6-N7-C8-C9 62°; N7-C8-C9-C10 88°; N4 on C5 axial; C8 on N7 equatorial           5.61
5          C1-C2-N4-C5 165°; C2-N4-C5-C6 54°; C6-N7-C8-C9 67°; N7-C8-C9-C10 52°; N4 on C5 equatorial; C8 on N7 equatorial       14.69